# Computed conformers (gas phase, atoms numbered as in the SMILES, hydrogens last, machine-learned potential, ±0.1 kcal/mol)

## CC(=O)N/C=C\C=C\C=O

conformer,shape,ΔE (kcal/mol)
1,C1-C2-N4-C5 -178°; C2-N4-C5-C6 180°; C5-C6-C7-C8 179°; C7-C8-C9-O10 180°,0.00
2,C1-C2-N4-C5 -178°; C2-N4-C5-C6 180°; C5-C6-C7-C8 180°; C7-C8-C9-O10 0°,0.86
3,C1-C2-N4-C5 0°; C2-N4-C5-C6 -180°; C5-C6-C7-C8 -180°; C7-C8-C9-O10 -180°,1.34
4,C1-C2-N4-C5 173°; C2-N4-C5-C6 -178°; C5-C6-C7-C8 -29°; C7-C8-C9-O10 -179°,1.38
5,C1-C2-N4-C5 0°; C2-N4-C5-C6 -179°; C5-C6-C7-C8 180°; C7-C8-C9-O10 0°,2.75

## CC(C)/C=C/C=C/C=O

conformer,shape,ΔE (kcal/mol)
1,C1-C2-C4-C5 119°; C4-C5-C6-C7 180°; C6-C7-C8-O9 180°,0.00
2,C1-C2-C4-C5 -121°; C4-C5-C6-C7 -179°; C6-C7-C8-O9 -179°,0.24
3,C1-C2-C4-C5 119°; C4-C5-C6-C7 180°; C6-C7-C8-O9 1°,1.87
4,C1-C2-C4-C5 -3°; C4-C5-C6-C7 179°; C6-C7-C8-O9 -1°,2.12
5,C1-C2-C4-C5 120°; C4-C5-C6-C7 23°; C6-C7-C8-O9 179°,3.03